Relaxed molecules, calculated positions (Å). Atoms in the order of the SMILES, hydrogens last

CSSCc1ccc([N+](=O)[O-])cc1

atom x y z
C1 -1.135 -2.094 1.358
S2 -0.713 -3.145 -0.055
S3 -1.684 -2.255 -1.598
C4 -0.431 -1.103 -2.269
C5 0.021 -0.096 -1.264
C6 -0.803 0.975 -0.910
C7 -0.420 1.872 0.074
C8 0.802 1.678 0.703
N9 1.215 2.620 1.751
O10 2.294 2.429 2.291
O11 0.453 3.537 2.020
C12 1.648 0.632 0.373
C13 1.247 -0.254 -0.619
H14 -0.740 -2.604 2.236
H15 -0.677 -1.114 1.268
H16 -2.214 -2.007 1.443
H17 0.403 -1.687 -2.651
H18 -0.941 -0.629 -3.111
H19 -1.760 1.096 -1.402
H20 -1.042 2.705 0.360
H21 2.589 0.525 0.888
H22 1.888 -1.083 -0.887

ClCc1ccc(-c2ccncc2)[nH]1

atom x y z
Cl1 3.088 2.493 1.864
C2 1.355 2.976 1.733
C3 0.482 1.817 1.462
C4 -0.574 1.313 2.186
C5 -1.073 0.190 1.481
C6 -0.303 0.034 0.346
C7 -0.375 -0.956 -0.719
C8 0.206 -0.747 -1.970
C9 0.106 -1.735 -2.942
N10 -0.529 -2.894 -2.765
C11 -1.091 -3.086 -1.566
C12 -1.041 -2.168 -0.528
N13 0.624 1.047 0.341
H14 1.082 3.438 2.675
H15 1.325 3.719 0.941
H16 -0.948 1.719 3.110
H17 -1.915 -0.420 1.756
H18 0.713 0.178 -2.208
H19 0.554 -1.582 -3.915
H20 -1.603 -4.030 -1.428
H21 -1.498 -2.403 0.423
H22 1.416 1.094 -0.276

C=C[C@@H](CC(C)=O)C[C@H](C=C)S(C)(=O)=O

C3 [C@@H]: H19, C4, C8 clockwise seen from C2
C9 [C@H]: H27, C10, S12 anticlockwise seen from C8

atom x y z
C1 -0.597 3.540 1.530
C2 0.131 2.436 1.691
C3 0.220 1.328 0.684
C4 1.692 1.131 0.242
C5 1.824 0.706 -1.205
C6 1.619 1.780 -2.240
O7 2.098 -0.433 -1.521
C8 -0.369 0.052 1.295
C9 -0.445 -1.119 0.312
C10 -1.425 -0.876 -0.793
C11 -1.128 -0.982 -2.088
S12 -0.935 -2.565 1.261
C13 -0.782 -3.896 0.111
O14 -2.322 -2.426 1.610
O15 0.042 -2.763 2.293
H16 -1.180 3.699 0.631
H17 -0.632 4.308 2.288
H18 0.702 2.298 2.604
H19 -0.382 1.615 -0.183
H20 2.220 2.080 0.355
H21 2.181 0.386 0.870
H22 1.454 1.334 -3.215
H23 0.794 2.438 -1.974
H24 2.522 2.394 -2.277
H25 0.236 -0.243 2.155
H26 -1.374 0.266 1.662
H27 0.542 -1.363 -0.085
H28 -2.425 -0.600 -0.477
H29 -0.134 -1.252 -2.418
H30 -1.878 -0.791 -2.843
H31 0.248 -3.955 -0.227
H32 -1.050 -4.789 0.671
H33 -1.466 -3.740 -0.717

FC(F)(F)c1cc(C(F)(F)F)on1

atom x y z
F1 -3.007 0.128 0.458
C2 -2.124 -0.264 1.380
F3 -2.255 0.530 2.437
F4 -2.441 -1.499 1.751
C5 -0.737 -0.199 0.806
C6 -0.352 0.211 -0.494
C7 0.991 0.062 -0.451
C8 2.057 0.298 -1.473
F9 1.499 0.741 -2.598
F10 2.721 -0.820 -1.746
F11 2.937 1.204 -1.057
O12 1.391 -0.389 0.745
N13 0.282 -0.554 1.546
H14 -0.965 0.551 -1.307

CC(C)(C)CN(C=O)CC(F)F

atom x y z
C1 -0.279 0.221 -2.699
C2 -0.068 -0.433 -1.335
C3 -1.350 -1.141 -0.906
C4 1.065 -1.451 -1.427
C5 0.303 0.688 -0.355
N6 0.510 0.273 1.025
C7 1.748 -0.017 1.495
O8 1.991 -0.308 2.651
C9 -0.579 0.295 1.979
C10 -0.580 1.576 2.779
F11 -0.794 2.635 1.946
F12 -1.612 1.545 3.659
H13 -1.091 0.949 -2.663
H14 0.624 0.735 -3.031
H15 -0.532 -0.530 -3.446
H16 -1.223 -1.644 0.053
H17 -1.623 -1.898 -1.642
H18 -2.182 -0.439 -0.824
H19 1.239 -1.942 -0.469
H20 1.995 -0.978 -1.746
H21 0.817 -2.225 -2.154
H22 -0.471 1.456 -0.359
H23 1.223 1.164 -0.702
H24 2.523 0.038 0.719
H25 -1.530 0.215 1.459
H26 -0.471 -0.538 2.672
H27 0.344 1.751 3.323

CC#C/C=C/[C@@H](C=O)SC

C6 [C@@H]: H16, C7, S9 clockwise seen from C5
C4=C5 E: C3 and C6 on opposite sides

atom x y z
C1 3.176 3.473 1.622
C2 2.075 2.641 1.146
C3 1.169 1.946 0.750
C4 0.080 1.156 0.285
C5 0.210 -0.111 -0.133
C6 -0.939 -0.919 -0.630
C7 -0.670 -1.493 -1.998
O8 -1.503 -1.568 -2.869
S9 -1.140 -2.377 0.453
C10 -2.673 -3.041 -0.224
H11 3.185 4.429 1.104
H12 3.078 3.665 2.689
H13 4.130 2.980 1.448
H14 -0.897 1.623 0.277
H15 1.184 -0.586 -0.119
H16 -1.866 -0.347 -0.643
H17 0.346 -1.905 -2.132
H18 -2.573 -3.275 -1.281
H19 -2.878 -3.953 0.331
H20 -3.490 -2.339 -0.076

C=CCCO/C=C\F

C6=C7 Z: O5 and F8 on the same side

atom x y z
C1 -1.609 1.626 2.106
C2 -0.502 1.234 1.475
C3 -0.030 -0.185 1.418
C4 0.074 -0.710 0.000
O5 1.081 0.062 -0.660
C6 1.352 -0.224 -1.948
C7 0.820 -1.112 -2.788
F8 -0.179 -1.963 -2.483
H9 -1.915 2.661 2.113
H10 -2.233 0.917 2.634
H11 0.104 1.965 0.953
H12 0.954 -0.273 1.884
H13 -0.717 -0.826 1.971
H14 -0.874 -0.600 -0.526
H15 0.362 -1.761 -0.008
H16 2.146 0.393 -2.341
H17 1.168 -1.204 -3.803

C/N=C(/CCC#N)S(C)(=O)=O

N2=C3 Z: C1 and S8 on the same side

atom x y z
C1 -1.147 -1.615 1.234
N2 -1.128 -0.370 0.490
C3 -0.307 -0.082 -0.422
C4 -0.357 1.251 -1.125
C5 -1.290 2.230 -0.419
C6 -0.773 2.587 0.903
N7 -0.322 2.864 1.930
S8 1.035 -1.165 -1.024
C9 2.171 -1.158 0.328
O10 1.653 -0.485 -2.125
O11 0.527 -2.495 -1.192
H12 -0.900 -1.374 2.268
H13 -0.490 -2.394 0.856
H14 -2.171 -1.982 1.229
H15 -0.689 1.092 -2.152
H16 0.649 1.661 -1.199
H17 -1.382 3.140 -1.010
H18 -2.278 1.795 -0.295
H19 1.696 -1.594 1.203
H20 3.013 -1.768 0.006
H21 2.488 -0.136 0.516